Computed bonds broken and formed (isolated molecules, 298.15 K, bond dissociation enthalpies in kJ/mol, ±1.8 kJ/mol)

CC(C)(C)CCBr + hydrogen, [H][H] → isobutane, CC(C)C + bromoethane, CCBr: ΔH -36 kJ/mol
  broken: C-C in CC(C)(C)CCBr 351, H-H in hydrogen, [H][H] 435
  formed: C-H in isobutane, CC(C)C 405, C-H in bromoethane, CCBr 417